## Conformers of CN(C)[C@]12CC[C@H](CCO)S[C@@H]1NC[C@]2(F)P(C)C (calculated, isolated molecules, atoms numbered as in the SMILES, hydrogens last, ±0.4 kJ/mol)

conformer	shape	energy above the lowest (kJ/mol)
1	C1-N2-C4-C5 -50°; C6-C7-C8-C9 -59°; C7-C8-C9-O10 81°; C8-C9-O10-H35 -178°; C14-C15-P17-C18 66°; N2 on C4 axial; C15 on C4 equatorial; C8 on C7 equatorial; N13 on C12 equatorial	0.0
2	C1-N2-C4-C5 114°; C6-C7-C8-C9 174°; C7-C8-C9-O10 -175°; C8-C9-O10-H35 -70°; C14-C15-P17-C18 62°; N2 on C4 axial; C15 on C4 equatorial; C8 on C7 equatorial; N13 on C12 equatorial	3.6
3	C1-N2-C4-C5 -53°; C6-C7-C8-C9 59°; C7-C8-C9-O10 56°; C8-C9-O10-H35 177°; C14-C15-P17-C18 63°; N2 on C4 axial; C15 on C4 equatorial; C8 on C7 equatorial; N13 on C12 equatorial	6.2
4	C1-N2-C4-C5 167°; C6-C7-C8-C9 -56°; C7-C8-C9-O10 79°; C8-C9-O10-H35 67°; C14-C15-P17-C18 63°; N2 on C4 axial; C15 on C4 equatorial; C8 on C7 equatorial; N13 on C12 equatorial	12.1
5	C1-N2-C4-C5 97°; C6-C7-C8-C9 176°; C7-C8-C9-O10 -172°; C8-C9-O10-H35 -68°; C14-C15-P17-C18 60°; N2 on C4 axial; C15 on C4 equatorial; C8 on C7 equatorial; N13 on C12 equatorial	12.2